Calculated conformers (isolated molecules, atoms numbered as in the SMILES, hydrogens last, machine-learned potential, ±0.004 eV)

**O=[N+]([O-])CC[C@@H](Cl)Br**

conformer: shape | energy above the lowest (eV)
- 1: O1-N2-C4-C5 85°; N2-C4-C5-C6 67°; C4-C5-C6-Cl7 64° | 0.000
- 2: O1-N2-C4-C5 91°; N2-C4-C5-C6 -178°; C4-C5-C6-Cl7 -61° | 0.020
- 3: O1-N2-C4-C5 85°; N2-C4-C5-C6 173°; C4-C5-C6-Cl7 61° | 0.040
- 4: O1-N2-C4-C5 -144°; N2-C4-C5-C6 85°; C4-C5-C6-Cl7 -59° | 0.041
- 5: O1-N2-C4-C5 147°; N2-C4-C5-C6 -90°; C4-C5-C6-Cl7 -64° | 0.047

**C=C(c1cncc(C[C@@H]2C[C@@H]3[C@@H](SC)CCN[C@@H]3C2)c1)C(F)F**

- 1: C1-C2-C3-C4 32°; C6-C7-C8-C9 86°; C7-C8-C9-C10 56°; C11-C12-S13-C14 60°; C1-C2-C21-F22 -12°; C10 on C11 equatorial; S13 on C12 equatorial; C19 on C18 axial | 0.000
- 2: C1-C2-C3-C4 34°; C6-C7-C8-C9 -110°; C7-C8-C9-C10 -177°; C11-C12-S13-C14 -171°; C1-C2-C21-F22 109°; C10 on C11 axial; S13 on C12 axial; C19 on C18 equatorial | 0.030
- 3: C1-C2-C3-C4 -149°; C6-C7-C8-C9 107°; C7-C8-C9-C10 -60°; C11-C12-S13-C14 -165°; C1-C2-C21-F22 -14°; C10 on C11 axial; S13 on C12 axial; C19 on C18 equatorial | 0.067
- 4: C1-C2-C3-C4 -148°; C6-C7-C8-C9 106°; C7-C8-C9-C10 -60°; C11-C12-S13-C14 -73°; C1-C2-C21-F22 109°; C10 on C11 axial; S13 on C12 axial; C19 on C18 equatorial | 0.068
- 5: C1-C2-C3-C4 36°; C6-C7-C8-C9 152°; C7-C8-C9-C10 80°; C11-C12-S13-C14 -74°; C1-C2-C21-F22 -118°; C10 on C11 axial; S13 on C12 axial; C19 on C18 equatorial | 0.096

**C=C(c1cncc(C[C@@H]2C[C@@H]3[C@H](C2)NCC[C@H]3SC)c1)C(F)F**

- 1: C1-C2-C3-C4 -148°; C6-C7-C8-C9 75°; C7-C8-C9-C10 -180°; C16-C17-S18-C19 -69°; C1-C2-C21-F22 109°; C10 on C11 axial; C13 on C12 equatorial; S18 on C17 axial | 0.000
- 2: C1-C2-C3-C4 -132°; C6-C7-C8-C9 104°; C7-C8-C9-C10 67°; C16-C17-S18-C19 -67°; C1-C2-C21-F22 113°; C10 on C11 axial; C13 on C12 equatorial; S18 on C17 axial | 0.011
- 3: C1-C2-C3-C4 -35°; C6-C7-C8-C9 80°; C7-C8-C9-C10 180°; C16-C17-S18-C19 -69°; C1-C2-C21-F22 133°; C10 on C11 axial; C13 on C12 equatorial; S18 on C17 axial | 0.043
- 4: C1-C2-C3-C4 39°; C6-C7-C8-C9 81°; C7-C8-C9-C10 180°; C16-C17-S18-C19 -69°; C1-C2-C21-F22 -9°; C10 on C11 axial; C13 on C12 equatorial; S18 on C17 axial | 0.058
- 5: C1-C2-C3-C4 -37°; C6-C7-C8-C9 91°; C7-C8-C9-C10 58°; C16-C17-S18-C19 -69°; C1-C2-C21-F22 -106°; C10 on C11 axial; C13 on C12 equatorial; S18 on C17 axial | 0.075

**C=C(c1cncc(C[C@@H]2C[C@H]3[C@@H](SC)CCN[C@@H]3C2)c1)C(F)F**

- 1: C1-C2-C3-C4 37°; C6-C7-C8-C9 111°; C7-C8-C9-C10 -66°; C11-C12-S13-C14 -95°; C1-C2-C21-F22 107°; C10 on C11 equatorial; S13 on C12 axial; C19 on C18 equatorial | 0.000
- 2: C1-C2-C3-C4 38°; C6-C7-C8-C9 106°; C7-C8-C9-C10 -67°; C11-C12-S13-C14 -166°; C1-C2-C21-F22 -9°; C10 on C11 equatorial; S13 on C12 axial; C19 on C18 equatorial | 0.007
- 3: C1-C2-C3-C4 146°; C6-C7-C8-C9 105°; C7-C8-C9-C10 -67°; C11-C12-S13-C14 -94°; C1-C2-C21-F22 132°; C10 on C11 equatorial; S13 on C12 axial; C19 on C18 equatorial | 0.009
- 4: C1-C2-C3-C4 133°; C6-C7-C8-C9 91°; C7-C8-C9-C10 56°; C11-C12-S13-C14 -166°; C1-C2-C21-F22 1°; C10 on C11 equatorial; S13 on C12 axial; C19 on C18 equatorial | 0.012
- 5: C1-C2-C3-C4 35°; C6-C7-C8-C9 -106°; C7-C8-C9-C10 180°; C11-C12-S13-C14 -162°; C1-C2-C21-F22 -125°; C10 on C11 equatorial; S13 on C12 axial; C19 on C18 equatorial | 0.041

**N[C@@](O)(Br)CCl**

- 1: H7-N1-C2-O3 -167°; N1-C2-O3-H9 -174°; N1-C2-C5-Cl6 173° | 0.000
- 2: H7-N1-C2-O3 74°; N1-C2-O3-H9 36°; N1-C2-C5-Cl6 57° | 0.025
- 3: H7-N1-C2-O3 -178°; N1-C2-O3-H9 -61°; N1-C2-C5-Cl6 65° | 0.064
- 4: H7-N1-C2-O3 -47°; N1-C2-O3-H9 174°; N1-C2-C5-Cl6 63° | 0.087
- 5: H7-N1-C2-O3 68°; N1-C2-O3-H9 45°; N1-C2-C5-Cl6 179° | 0.163

**N#CCCC(=N)O**

- 1: C2-C3-C4-C5 180°; C3-C4-C5-N6 124°; C4-C5-O7-H13 -180° | 0.000
- 2: C2-C3-C4-C5 -64°; C3-C4-C5-N6 123°; C4-C5-O7-H13 179° | 0.007
- 3: C2-C3-C4-C5 180°; C3-C4-C5-N6 0°; C4-C5-O7-H13 -1° | 0.082
- 4: C2-C3-C4-C5 65°; C3-C4-C5-N6 91°; C4-C5-O7-H13 177° | 0.092
- 5: C2-C3-C4-C5 -59°; C3-C4-C5-N6 129°; C4-C5-O7-H13 178° | 0.131